## Vibrations (computed, isolated molecules, harmonic)

### N#CCC[C@H](CN)c1ccco1, C9H12N2O

Harmonic vibrations (cm^-1): 27, 45, 80, 94, 112, 165, 209, 234, 252, 299, 370, 376, 430, 478, 582, 611, 701, 716, 749, 824, 826, 832, 860, 880, 899, 938, 945, 1000, 1018, 1032, 1058, 1094, 1099, 1131, 1174, 1180, 1195, 1235, 1270, 1278, 1326, 1337, 1358, 1369, 1392, 1419, 1428, 1477, 1500, 1519, 1552, 1645, 1662, 2294, 3000, 3036, 3060, 3064, 3082, 3110, 3127, 3256, 3267, 3291, 3507, 3595
Zero-point energy: 526.2 kJ/mol
Entropy at 298.15 K (vibrations below 60 cm^-1 counted as 60): 455.9 J/(mol K)
Rotational constants (GHz): 1.072, 0.768, 0.543

### O=C(COC[C@H]1CCC[C@H]2CCCS[C@H]21)N[C@@H]1CO1, C14H23NO3S

Harmonic vibrations (cm^-1): 17, 25, 34, 59, 63, 100, 104, 136, 148, 165, 178, 235, 250, 271, 290, 303, 319, 340, 376, 390, 420, 450, 467, 470, 529, 542, 572, 598, 620, 633, 661, 701, 716, 821, 823, 835, 846, 860, 862, 899, 914, 932, 938, 975, 978, 990, 1018, 1023, 1029, 1058, 1067, 1092, 1101, 1102, 1119, 1120, 1136, 1156, 1160, 1170, 1171, 1192, 1198, 1212, 1232, 1244, 1257, 1274, 1284, 1292, 1301, 1306, 1308, 1319, 1337, 1344, 1352, 1368, 1374, 1382, 1386, 1394, 1408, 1414, 1419, 1441, 1470, 1482, 1486, 1489, 1493, 1495, 1505, 1515, 1528, 1576, 1768, 2982, 2994, 3004, 3012, 3016, 3017, 3021, 3032, 3034, 3036, 3042, 3050, 3064, 3069, 3076, 3083, 3089, 3107, 3107, 3112, 3200, 3210, 3605
Zero-point energy: 958.1 kJ/mol
Entropy at 298.15 K (vibrations below 60 cm^-1 counted as 60): 584.3 J/(mol K)
Rotational constants (GHz): 0.585, 0.182, 0.174